Molecules relaxed and distorted: calculated positions (Å); atoms in the order of the SMILES, hydrogens last

CC#CC[C@@H](Br)C(C)=O:

Relaxed:
| atom | x (Å) | y (Å) | z (Å) |
| --- | --- | --- | --- |
| C1 | -2.57 | 0.85 | -1.89 |
| C2 | -1.26 | 0.92 | -1.25 |
| C3 | -0.17 | 0.99 | -0.73 |
| C4 | 1.14 | 0.99 | -0.08 |
| C5 | 1.68 | -0.44 | -0.03 |
| Br6 | 3.41 | -0.43 | 0.89 |
| C7 | 0.79 | -1.42 | 0.71 |
| C8 | 0.21 | -0.99 | 2.03 |
| O9 | 0.55 | -2.50 | 0.21 |
| H10 | -2.46 | 0.80 | -2.97 |
| H11 | -3.16 | 1.74 | -1.65 |
| H12 | -3.11 | -0.02 | -1.55 |
| H13 | 1.84 | 1.61 | -0.63 |
| H14 | 1.07 | 1.39 | 0.93 |
| H15 | 1.87 | -0.83 | -1.02 |
| H16 | -0.61 | -0.30 | 1.84 |
| H17 | -0.17 | -1.86 | 2.56 |
| H18 | 0.95 | -0.48 | 2.64 |

0.32 eV higher:
| atom | x (Å) | y (Å) | z (Å) |
| --- | --- | --- | --- |
| C1 | -2.59 | 0.90 | -1.87 |
| C2 | -1.26 | 0.92 | -1.23 |
| C3 | -0.19 | 1.00 | -0.75 |
| C4 | 1.10 | 1.01 | -0.10 |
| C5 | 1.71 | -0.42 | -0.01 |
| Br6 | 3.41 | -0.41 | 0.90 |
| C7 | 0.77 | -1.42 | 0.75 |
| C8 | 0.22 | -1.00 | 1.99 |
| O9 | 0.56 | -2.48 | 0.19 |
| H10 | -2.47 | 0.79 | -2.95 |
| H11 | -3.14 | 1.78 | -1.65 |
| H12 | -3.11 | 0.00 | -1.57 |
| H13 | 1.85 | 1.62 | -0.66 |
| H14 | 1.06 | 1.41 | 0.95 |
| H15 | 1.87 | -0.84 | -1.03 |
| H16 | -0.64 | -0.36 | 1.83 |
| H17 | -0.17 | -1.85 | 2.54 |
| H18 | 0.95 | -0.47 | 2.62 |

CB(C)Cc1ccc(C#N)cc1:

Relaxed:
| atom | x (Å) | y (Å) | z (Å) |
| --- | --- | --- | --- |
| C1 | 1.08 | 1.78 | 0.85 |
| B2 | -0.45 | 1.69 | 1.17 |
| C3 | -1.15 | 2.77 | 2.05 |
| C4 | -1.31 | 0.48 | 0.62 |
| C5 | -0.59 | -0.55 | -0.20 |
| C6 | 0.02 | -1.64 | 0.40 |
| C7 | 0.75 | -2.56 | -0.34 |
| C8 | 0.87 | -2.39 | -1.72 |
| C9 | 1.62 | -3.33 | -2.50 |
| N10 | 2.23 | -4.08 | -3.13 |
| C11 | 0.25 | -1.30 | -2.34 |
| C12 | -0.47 | -0.39 | -1.58 |
| H13 | 1.58 | 2.65 | 1.27 |
| H14 | 1.23 | 1.78 | -0.24 |
| H15 | 1.59 | 0.88 | 1.19 |
| H16 | -1.02 | 3.76 | 1.59 |
| H17 | -0.65 | 2.85 | 3.02 |
| H18 | -2.22 | 2.62 | 2.22 |
| H19 | -2.14 | 0.91 | 0.06 |
| H20 | -1.79 | 0.00 | 1.49 |
| H21 | -0.07 | -1.79 | 1.47 |
| H22 | 1.22 | -3.41 | 0.13 |
| H23 | 0.34 | -1.17 | -3.41 |
| H24 | -0.94 | 0.45 | -2.07 |

5.14 eV higher:
| atom | x (Å) | y (Å) | z (Å) |
| --- | --- | --- | --- |
| C1 | 1.11 | 1.74 | 0.90 |
| B2 | -0.33 | 1.59 | 1.04 |
| C3 | -1.19 | 2.72 | 2.20 |
| C4 | -1.25 | 0.54 | 0.70 |
| C5 | -0.62 | -0.54 | -0.32 |
| C6 | -0.01 | -1.69 | 0.37 |
| C7 | 0.78 | -2.60 | -0.38 |
| C8 | 0.89 | -2.37 | -1.80 |
| C9 | 1.77 | -3.42 | -2.48 |
| N10 | 2.13 | -4.10 | -3.13 |
| C11 | 0.16 | -1.33 | -2.45 |
| C12 | -0.53 | -0.36 | -1.62 |
| H13 | 1.53 | 2.69 | 1.32 |
| H14 | 1.22 | 1.80 | -0.20 |
| H15 | 1.52 | 0.91 | 1.25 |
| H16 | -1.15 | 3.63 | 1.73 |
| H17 | -0.64 | 2.96 | 3.12 |
| H18 | -2.29 | 2.51 | 2.28 |
| H19 | -2.10 | 0.89 | 0.09 |
| H20 | -1.80 | 0.05 | 1.49 |
| H21 | -0.11 | -1.71 | 1.43 |
| H22 | 1.26 | -3.37 | 0.09 |
| H23 | 0.35 | -1.18 | -3.37 |
| H24 | -0.90 | 0.47 | -2.08 |